## Conformers, computed (isolated molecules, atoms numbered as in the SMILES, hydrogens last, ±0.004 eV)

### N#C[C@H](S)CC(N)=O

conformer: shape | energy above the lowest (eV)
- 1: C2-C3-S4-H10 167°; C2-C3-C5-C6 -172°; C3-C5-C6-N7 -162°; C5-C6-N7-H13 2° | 0.000
- 2: C2-C3-S4-H10 -58°; C2-C3-C5-C6 -69°; C3-C5-C6-N7 144°; C5-C6-N7-H13 -177° | 0.050
- 3: C2-C3-S4-H10 -85°; C2-C3-C5-C6 59°; C3-C5-C6-N7 -101°; C5-C6-N7-H13 16° | 0.059
- 4: C2-C3-S4-H10 -65°; C2-C3-C5-C6 61°; C3-C5-C6-N7 -174°; C5-C6-N7-H13 8° | 0.061
- 5: C2-C3-S4-H10 58°; C2-C3-C5-C6 -69°; C3-C5-C6-N7 145°; C5-C6-N7-H13 -177° | 0.063

### N#C[C@H](S)C[C@H]1CO1

- 1: C2-C3-S4-H10 -59°; C2-C3-C5-C6 -63°; C3-C5-C6-C7 -137° | 0.000
- 2: C2-C3-S4-H10 57°; C2-C3-C5-C6 -63°; C3-C5-C6-C7 -139° | 0.012
- 3: C2-C3-S4-H10 -62°; C2-C3-C5-C6 -61°; C3-C5-C6-C7 93° | 0.038
- 4: C2-C3-S4-H10 172°; C2-C3-C5-C6 -64°; C3-C5-C6-C7 -140° | 0.041
- 5: C2-C3-S4-H10 56°; C2-C3-C5-C6 -63°; C3-C5-C6-C7 93° | 0.046

### N#C[C@H](S)C[C@@H]1CO1

- 1: C2-C3-S4-H10 -57°; C2-C3-C5-C6 -171°; C3-C5-C6-C7 136° | 0.000
- 2: C2-C3-S4-H10 -77°; C2-C3-C5-C6 55°; C3-C5-C6-C7 149° | 0.011
- 3: C2-C3-S4-H10 62°; C2-C3-C5-C6 -170°; C3-C5-C6-C7 138° | 0.027
- 4: C2-C3-S4-H10 160°; C2-C3-C5-C6 -179°; C3-C5-C6-C7 130° | 0.030
- 5: C2-C3-S4-H10 -52°; C2-C3-C5-C6 62°; C3-C5-C6-C7 -90° | 0.045